# Isomers, calculated (gas phase, 298.15 K)

## C14H23NO3S3 (±1.3 kJ/mol)

| isomer | enthalpy above the lowest of these (kJ/mol) |
| --- | --- |
| O=S(=O)(N[C@H]1C[C@H](/C=C/CCO)[C@]2(S)CSC[C@@H]12)C1CC1 | 17.3 |
| O=S(=O)(N[C@H]1C[C@H](/C=C/CCO)[C@@]2(S)CSC[C@H]12)C1CC1 | 17.1 |
| O=S(=O)(N[C@H]1C[C@H](/C=C\CCO)[C@]2(S)CSC[C@H]12)C1CC1 | 6.9 |
| O=S(=O)(N[C@H]1C[C@H](/C=C/CCO)[C@@]2(S)CSC[C@@H]12)C1CC1 | 0.0 |

## C12H14 (±0.9 kJ/mol)

| isomer | enthalpy above the lowest of these (kJ/mol) |
| --- | --- |
| C=CC/C=C\Cc1ccccc1 | 3.6 |
| C=CC/C=C/Cc1ccccc1 | 0.0 |

## C12H16N5P (±1.2 kJ/mol)

| isomer | enthalpy above the lowest of these (kJ/mol) |
| --- | --- |
| CP(C)/C(=N/CCc1ccccc1)c1nnn[nH]1 | 1.8 |
| CP(C)/C(=N\CCc1ccccc1)c1nnn[nH]1 | 0.0 |

## C15H17FO (±1.1 kJ/mol)

| isomer | enthalpy above the lowest of these (kJ/mol) |
| --- | --- |
| CC(=O)C[C@H]1CCC=C[C@H]1c1ccc(F)cc1 | 0.1 |
| CC(=O)C[C@H]1CCC=C[C@@H]1c1ccc(F)cc1 | 0.0 |

## C9H13F3S2 (±1 kJ/mol)

| isomer | enthalpy above the lowest of these (kJ/mol) |
| --- | --- |
| FC(F)(F)[C@H]1CC[C@@H]2SCSC[C@@H]2C1 | 25.9 |
| FC(F)(F)[C@H]1CC[C@H]2SCSC[C@@H]2C1 | 10.1 |
| FC(F)(F)[C@H]1CC[C@H]2SCSC[C@H]2C1 | 4.5 |
| FC(F)(F)[C@H]1CC[C@@H]2SCSC[C@H]2C1 | 0.0 |

## C12H19N3O (±3 kJ/mol)

| isomer | enthalpy above the lowest of these (kJ/mol) |
| --- | --- |
| ONc1ccccc1CN[C@H]1CCCCN1 | 59.9 |
| CCOc1ccccc1NCN1CCNC1 | 7.6 |
| CCO[C@H]1CCC[C@H](/C=N/c2cc[nH]n2)C1 | 3.8 |
| CC(C)[C@]12C[C@H](COc3ncn[nH]3)C[C@H]1C2 | 0.0 |

## C15H24N2O4S2 (±1.4 kJ/mol)

| isomer | enthalpy above the lowest of these (kJ/mol) |
| --- | --- |
| CCO[C@H]1CC[C@H]2[C@@H]1CCC[C@H]2S(=O)(=O)[C@H](C)Oc1csnn1 | 15.5 |
| CCO[C@H]1CC[C@H]2[C@H]1CCC[C@H]2S(=O)(=O)[C@H](C)Oc1csnn1 | 14.3 |
| CCO[C@H]1CC[C@H]2[C@H]1CCC[C@H]2S(=O)(=O)[C@@H](C)Oc1csnn1 | 8.4 |
| CCO[C@H]1CC[C@H]2[C@@H]1CCC[C@@H]2S(=O)(=O)[C@H](C)Oc1csnn1 | 0.0 |

## C7H13NS (±0.8 kJ/mol)

| isomer | enthalpy above the lowest of these (kJ/mol) |
| --- | --- |
| C=CCS/C=C\N(C)C | 14.0 |
| C=CCS/C=C/N(C)C | 0.0 |